**Conformers of COCSCP(C)C, calculated (isolated molecules, atoms numbered as in the SMILES, hydrogens last, ±0.4 kJ/mol)**

conformer: shape | relative energy (kJ/mol)
1: C1-O2-C3-S4 70°; O2-C3-S4-C5 65°; C3-S4-C5-P6 179°; S4-C5-P6-C7 -52° | 0.00
2: C1-O2-C3-S4 69°; O2-C3-S4-C5 63°; C3-S4-C5-P6 -156°; S4-C5-P6-C7 76° | 1.66
3: C1-O2-C3-S4 69°; O2-C3-S4-C5 64°; C3-S4-C5-P6 174°; S4-C5-P6-C7 -177° | 2.21
4: C1-O2-C3-S4 66°; O2-C3-S4-C5 -100°; C3-S4-C5-P6 -71°; S4-C5-P6-C7 -175° | 5.08
5: C1-O2-C3-S4 -176°; O2-C3-S4-C5 67°; C3-S4-C5-P6 71°; S4-C5-P6-C7 75° | 5.14